Calculated conformers (isolated molecules, atoms numbered as in the SMILES, hydrogens last, ±0.4 kJ/mol):

**CN[C@@]12[C@H](CC[C@@H]3O[C@@H](OC)S[C@H]31)CC[C@]2(C)OC**

conformer  shape                                                                                                                                                               relative energy (kJ/mol)
1          C1-N2-C3-C4 61°; O8-C9-O10-C11 -70°; C15-C16-O18-C19 68°; N2 on C3 axial; C16 on C3 equatorial; C14 on C4 equatorial; O8 on C7 equatorial; S12 on C13 equatorial    0.0
2          C1-N2-C3-C4 61°; O8-C9-O10-C11 -174°; C15-C16-O18-C19 68°; N2 on C3 axial; C16 on C3 equatorial; C14 on C4 equatorial; O8 on C7 equatorial; S12 on C13 equatorial   3.0
3          C1-N2-C3-C4 62°; O8-C9-O10-C11 -69°; C15-C16-O18-C19 167°; N2 on C3 axial; C16 on C3 equatorial; C14 on C4 equatorial; O8 on C7 equatorial; S12 on C13 equatorial   5.4
4          C1-N2-C3-C4 -165°; O8-C9-O10-C11 -70°; C15-C16-O18-C19 63°; N2 on C3 axial; C16 on C3 equatorial; C14 on C4 equatorial; O8 on C7 equatorial; S12 on C13 equatorial  9.5

**CN[C@@]12[C@@H](CCO)[C@@H]3CCCC[C@H]3[C@@H]1CNCN2CN**

conformer  shape                                                                                                                             relative energy (kJ/mol)
1          C1-N2-C3-C4 -148°; C3-C4-C5-C6 -53°; C4-C5-C6-O7 84°; C5-C6-O7-H30 -36°; C17-N18-C19-N20 -75°; hydrogen bond O7-H···N2 1.94 Å     0.0
2          C1-N2-C3-C4 -132°; C3-C4-C5-C6 -70°; C4-C5-C6-O7 -59°; C5-C6-O7-H30 -65°; C17-N18-C19-N20 -132°; hydrogen bond N2-H···N20 2.20 Å  4.2
3          C1-N2-C3-C4 79°; C3-C4-C5-C6 63°; C4-C5-C6-O7 -82°; C5-C6-O7-H30 35°; C17-N18-C19-N20 -80°; hydrogen bond O7-H···N2 1.80 Å        9.5
4          C1-N2-C3-C4 -178°; C3-C4-C5-C6 -163°; C4-C5-C6-O7 61°; C5-C6-O7-H30 -179°; C17-N18-C19-N20 70°                                    10.4
5          C1-N2-C3-C4 -160°; C3-C4-C5-C6 -162°; C4-C5-C6-O7 58°; C5-C6-O7-H30 180°; C17-N18-C19-N20 -72°                                    10.4

**CN[C@@]12[C@H](CCO)[C@@H]3CCCC[C@H]3[C@@H]1CNCN2CN**

conformer  shape                                                                                                                         relative energy (kJ/mol)
1          C1-N2-C3-C4 -178°; C3-C4-C5-C6 149°; C4-C5-C6-O7 -66°; C5-C6-O7-H30 175°; C17-N18-C19-N20 89°                                 0.0
2          C1-N2-C3-C4 43°; C3-C4-C5-C6 74°; C4-C5-C6-O7 63°; C5-C6-O7-H30 179°; C17-N18-C19-N20 70°                                     19.1
3          C1-N2-C3-C4 60°; C3-C4-C5-C6 148°; C4-C5-C6-O7 -64°; C5-C6-O7-H30 178°; C17-N18-C19-N20 -90°                                  19.8
4          C1-N2-C3-C4 51°; C3-C4-C5-C6 -71°; C4-C5-C6-O7 71°; C5-C6-O7-H30 -19°; C17-N18-C19-N20 -74°; hydrogen bond O7-H···N18 1.78 Å  21.8
5          C1-N2-C3-C4 -48°; C3-C4-C5-C6 78°; C4-C5-C6-O7 65°; C5-C6-O7-H30 65°; C17-N18-C19-N20 -143°                                   23.4

**CN[C@@]12[C@H](CCO)[C@H]3CCCC[C@@H]3[C@@H]1CNCN2CN**

conformer  shape                                                                                                                                                                                                                                                    relative energy (kJ/mol)
1          C1-N2-C3-C4 49°; C3-C4-C5-C6 123°; C4-C5-C6-O7 61°; C5-C6-O7-H30 180°; C17-N18-C19-N20 70°; N2 on C3 equatorial; C4 on C3 axial; C13 on C14 equatorial; C19 on N18 axial; C4 on C8 equatorial; C14 on C13 equatorial; hydrogen bond N16-H···N20 2.25 Å   0.0
2          C1-N2-C3-C4 -68°; C3-C4-C5-C6 93°; C4-C5-C6-O7 -60°; C5-C6-O7-H30 45°; C17-N18-C19-N20 -68°; hydrogen bond O7-H···N2 2.05 Å; hydrogen bond N20-H···O7 2.14 Å                                                                                             7.5
3          C1-N2-C3-C4 -63°; C3-C4-C5-C6 168°; C4-C5-C6-O7 -54°; C5-C6-O7-H30 -176°; C17-N18-C19-N20 71°; hydrogen bond N16-H···N20 2.26 Å                                                                                                                          8.2
4          C1-N2-C3-C4 50°; C3-C4-C5-C6 -112°; C4-C5-C6-O7 176°; C5-C6-O7-H30 53°; C17-N18-C19-N20 70°; N2 on C3 equatorial; C4 on C3 axial; C13 on C14 equatorial; C19 on N18 axial; C4 on C8 equatorial; C14 on C13 equatorial; hydrogen bond N16-H···N20 2.27 Å  12.0
5          C1-N2-C3-C4 -68°; C3-C4-C5-C6 -179°; C4-C5-C6-O7 -58°; C5-C6-O7-H30 -176°; C17-N18-C19-N20 97°                                                                                                                                                           15.0

**CN[C@@]12C[C@@H](CBr)C[C@@H](N(C)C)C[C@@]1(C)O2**

conformer  shape                                                      relative energy (kJ/mol)
1          C1-N2-C3-C4 77°; C4-C5-C6-Br7 -58°; C8-C9-N10-C11 -162°    0.0
2          C1-N2-C3-C4 77°; C4-C5-C6-Br7 -165°; C8-C9-N10-C11 -76°    0.4
3          C1-N2-C3-C4 152°; C4-C5-C6-Br7 -58°; C8-C9-N10-C11 53°     5.1
4          C1-N2-C3-C4 152°; C4-C5-C6-Br7 -164°; C8-C9-N10-C11 -158°  7.0
5          C1-N2-C3-C4 74°; C4-C5-C6-Br7 69°; C8-C9-N10-C11 -177°     9.3

**CN[C@@]12C[C@@H](CBr)C[C@@H](N(C)C)C[C@]1(C)O2**

conformer  shape                                                    relative energy (kJ/mol)
1          C1-N2-C3-C4 67°; C4-C5-C6-Br7 -64°; C8-C9-N10-C11 -165°  0.0
2          C1-N2-C3-C4 -70°; C4-C5-C6-Br7 63°; C8-C9-N10-C11 -72°   3.1
3          C1-N2-C3-C4 -70°; C4-C5-C6-Br7 63°; C8-C9-N10-C11 -160°  3.2
4          C1-N2-C3-C4 74°; C4-C5-C6-Br7 -172°; C8-C9-N10-C11 -41°  4.1
5          C1-N2-C3-C4 73°; C4-C5-C6-Br7 -66°; C8-C9-N10-C11 75°    6.7